A distorted molecule, calculated positions (Å), relaxed positions (Å), forces (eV/Å, ±0.009) and work on the way back, half of force times distance (eV). Atoms in the order of the SMILES, hydrogens last

C=C(C)[C@@H]1C=C[C@H](O)C=C1

Positions:
C1 1.121 2.725 -0.630
C2 1.054 1.469 -0.062
C3 1.575 0.780 1.105
C4 -0.166 0.484 -0.623
C5 -1.346 0.511 0.130
C6 -1.776 -0.674 0.579
C7 -1.194 -1.966 0.118
O8 -0.755 -2.932 0.890
C9 -0.329 -1.819 -0.788
C10 0.324 -0.590 -1.104
H11 2.032 3.129 -0.152
H12 0.790 2.992 -1.479
H13 1.909 -0.138 0.678
H14 0.769 0.629 2.011
H15 2.407 1.635 1.404
H16 -0.650 1.400 -1.735
H17 -1.697 1.238 0.657
H18 -2.773 -0.679 1.345
H19 -2.178 -2.460 -0.331
H20 -0.132 -2.216 1.571
H21 0.128 -2.724 -1.358
H22 1.169 -0.502 -1.958

Relaxed positions:
C1 1.271 2.643 -0.592
C2 0.900 1.452 -0.118
C3 1.573 0.811 1.059
C4 -0.239 0.676 -0.757
C5 -1.367 0.495 0.218
C6 -1.859 -0.691 0.576
C7 -1.334 -1.996 0.063
O8 -0.891 -2.823 1.147
C9 -0.241 -1.821 -0.946
C10 0.251 -0.634 -1.302
H11 2.081 3.197 -0.138
H12 0.774 3.090 -1.442
H13 1.995 -0.155 0.782
H14 0.854 0.629 1.860
H15 2.370 1.441 1.445
H16 -0.601 1.283 -1.593
H17 -1.779 1.401 0.646
H18 -2.666 -0.755 1.294
H19 -2.151 -2.572 -0.378
H20 -0.161 -2.361 1.567
H21 0.163 -2.731 -1.371
H22 1.059 -0.580 -2.021

Forces:
C1 5.361 -4.614 8.436
C2 -5.895 0.431 -2.851
C3 1.076 3.902 2.729
C4 -0.865 13.333 -0.802
C5 0.886 -5.809 0.385
C6 -3.222 -0.156 3.192
C7 -12.346 -0.435 2.206
O8 3.892 0.817 8.274
C9 11.784 3.026 -11.990
C10 2.639 -10.551 -5.259
H11 -0.617 1.192 -0.684
H12 -2.669 1.905 -5.751
H13 0.882 -0.860 0.681
H14 2.010 0.367 -2.395
H15 -1.336 -2.918 0.208
H16 1.192 -2.090 1.982
H17 -1.967 5.219 2.119
H18 2.935 -0.240 -2.143
H19 1.283 0.535 0.178
H20 -1.978 -3.878 -2.140
H21 -1.108 1.420 1.301
H22 -1.934 -0.597 2.323

Work:
C1 0.752
C2 0.530
C3 -0.003
C4 1.365
C5 0.054
C6 0.130
C7 0.810
O8 0.843
C9 1.463
C10 0.656
H11 0.021
H12 0.008
H13 0.081
H14 0.266
H15 0.312
H16 0.292
H17 0.494
H18 0.221
H19 -0.017
H20 0.314
H21 -0.033
H22 0.056

Sum of the work: 8.616 eV. Energy above the relaxed shape: 8.919 eV